Enthalpies of isomers of C3H4BrNS, computed (isolated molecules, 298.15 K, from a machine-learned potential, ±0.7 kJ/mol)

isomer	ΔH relative to the lowest isomer listed (kJ/mol)
S/N=C/C=C\Br	0.0
S/N=C/C=C/Br	0.6
S/N=C\C=C\Br	5.1
S/N=C\C=C/Br	5.9